Computed bond dissociation enthalpies (isolated molecules, 298.15 K, some bonds left out, ±0.5 kcal/mol)

COC(=O)C1C=COC=C1:

| bond | radicals formed | bond dissociation enthalpy (kcal/mol) |
| --- | --- | --- |
| C-C | CO[C]=O + [CH]1C=COC=C1 | 66.5 |
| C-H | COC(=O)[C]1C=COC=C1 + hydrogen atom ([H]) | 66.5 |
| C-O | methoxy radical (C[O]) + O=[C]C1C=COC=C1 | 99.5 |
| C-H | [CH2]OC(=O)C1C=COC=C1 + hydrogen atom ([H]) | 99.6 |
| C-H | COC(=O)C1C=[C]OC=C1 + hydrogen atom ([H]) | 113.9 |
| C-H | COC(=O)C1[C]=COC=C1 + hydrogen atom ([H]) | 114.5 |

COC1C=COC=C1:

| bond | radicals formed | bond dissociation enthalpy (kcal/mol) |
| --- | --- | --- |
| C-O | methoxy radical (C[O]) + [CH]1C=COC=C1 | 62.6 |
| C-H | CO[C]1C=COC=C1 + hydrogen atom ([H]) | 76.9 |
| C-O | methyl radical ([CH3]) + [O]C1C=COC=C1 | 84.9 |
| C-H | [CH2]OC1C=COC=C1 + hydrogen atom ([H]) | 96.1 |
| C-H | COC1C=[C]OC=C1 + hydrogen atom ([H]) | 113.2 |
| C-H | COC1[C]=COC=C1 + hydrogen atom ([H]) | 113.8 |

COCC1C=COC=C1:

| bond | radicals formed | bond dissociation enthalpy (kcal/mol) |
| --- | --- | --- |
| C-C | [CH2]OC + [CH]1C=COC=C1 | 61.4 |
| C-H | COC[C]1C=COC=C1 + hydrogen atom ([H]) | 74.6 |
| C-O | methyl radical ([CH3]) + [O]CC1C=COC=C1 | 83.7 |
| C-O | methoxy radical (C[O]) + [CH2]C1C=COC=C1 | 86.8 |
| C-H | CO[CH]C1C=COC=C1 + hydrogen atom ([H]) | 95.3 |
| C-H | [CH2]OCC1C=COC=C1 + hydrogen atom ([H]) | 96.4 |
| C-H | COCC1[C]=COC=C1 + hydrogen atom ([H]) | 113.2 |
| C-H | COCC1C=[C]OC=C1 + hydrogen atom ([H]) | 113.4 |